# Enthalpies of isomers (calculated, gas phase, 298.15 K)

## C7H9NO4 (±0.02 eV)

isomer                          enthalpy above the lowest of these (eV)
CC#CN[C@@H](OC(C)=O)C(=O)O      2.287
CC(=O)C/C=C/C(=O)C[N+](=O)[O-]  4.596
O=CN1CC[C@@H](C(=O)O)CC1=O      0.000
CC(=O)NC(=C=O)CCC(=O)O          1.217

## C17H25N3O3 (±0.04 eV)

isomer                                                          enthalpy above the lowest of these (eV)
COC(=O)[C@@H]1CCCNc2c1cc(C(C)(C)C)nc2NC(C)=O                    0.000
CO[C@@]12CCCCCN(/C=N/c3cnco3)[C@]1(C(C)=O)CCC2                  2.706
C=CC[C@@](C)(N1CCCOC1)[C@]1(CO)COCc2ncncc21                     3.495
COC(=O)[C@@H]1CC[C@@H](NC(C)=O)C[C@H]1/C(C)=C\n1cnc(C)c1        0.568
C#C[C@@H]1OCCCN1/C=N/[C@H]1CCC[C@@H]2CO[C@@H](C(N)=O)C[C@H]21   2.938
NC[C@@H]1C[C@@H](/C=C/c2ccccc2)CCC[C@@H]([N+](=O)[O-])[C@H]1NO  5.938
CC(C)[C@@H]1NC[C@H]2NC[C@@H]([N+](=O)[O-])CC[C@@]21Oc1ccccc1    4.371
CO[C@@H]1Cc2cc(CCO)nnc2O[C@@H]1/C=N/C1CCCCC1                    3.023

## C5H12BNO2S (±0.009 eV)

isomer             enthalpy above the lowest of these (eV)
CSCN(C)/C=C/B(O)O  0.000
CSCN(C)/C=C\B(O)O  0.247

## C6H9NO4S2 (±0.01 eV)

isomer                                   enthalpy above the lowest of these (eV)
C=C[C@@H](S/C=C/[N+](=O)[O-])S(C)(=O)=O  0.052
C=C[C@@H](S/C=C\[N+](=O)[O-])S(C)(=O)=O  0.000